## Bond dissociation enthalpy by substituent (calculated, isolated molecules, 298.15 K, from a machine-learned potential, ±2 kJ/mol)

{"substituent": "carbamoyl", "molecule": "CCc1ccc(C(N)=O)cc1", "product": "CCc1c[c]c(C(N)=O)cc1 + [H]", "bond_dissociation_enthalpy_kj_per_mol": 463}
{"substituent": "acetyl", "molecule": "CCc1ccc(C(C)=O)cc1", "product": "CCc1c[c]c(C(C)=O)cc1 + [H]", "bond_dissociation_enthalpy_kj_per_mol": 467}
{"substituent": "cyclopropyl", "molecule": "CCc1ccc(C2CC2)cc1", "product": "CCc1c[c]c(C2CC2)cc1 + [H]", "bond_dissociation_enthalpy_kj_per_mol": 468}
{"substituent": "methylthio", "molecule": "CCc1ccc(SC)cc1", "product": "CCc1c[c]c(SC)cc1 + [H]", "bond_dissociation_enthalpy_kj_per_mol": 468}
{"substituent": "ethyl", "molecule": "CCc1ccc(CC)cc1", "product": "CCc1[c]cc(CC)cc1 + [H]", "bond_dissociation_enthalpy_kj_per_mol": 470}
{"substituent": "bromo", "molecule": "CCc1ccc(Br)cc1", "product": "CCc1c[c]c(Br)cc1 + [H]", "bond_dissociation_enthalpy_kj_per_mol": 476}
{"substituent": "trifluoromethyl", "molecule": "CCc1ccc(C(F)(F)F)cc1", "product": "CCc1c[c]c(C(F)(F)F)cc1 + [H]", "bond_dissociation_enthalpy_kj_per_mol": 477}
{"substituent": "methylsulfonyl", "molecule": "CCc1ccc(S(C)(=O)=O)cc1", "product": "CCc1c[c]c(S(C)(=O)=O)cc1 + [H]", "bond_dissociation_enthalpy_kj_per_mol": 478}

{"substituent": "H", "molecule": "CC#CCC(=O)N(C)C", "product": "[CH2]C#CC + CN(C)[C]=O", "bond_dissociation_enthalpy_kj_per_mol": 304}
{"substituent": "cyclobutyl", "molecule": "CC#CCC(=O)N(C)CC1CCC1", "product": "[CH2]C#CC + CN([C]=O)CC1CCC1", "bond_dissociation_enthalpy_kj_per_mol": 306}
{"substituent": "fluoro", "molecule": "CC#CCC(=O)N(C)CF", "product": "[CH2]C#CC + CN([C]=O)CF", "bond_dissociation_enthalpy_kj_per_mol": 309}
{"substituent": "chloromethyl", "molecule": "CC#CCC(=O)N(C)CCCl", "product": "[CH2]C#CC + CN([C]=O)CCCl", "bond_dissociation_enthalpy_kj_per_mol": 309}
{"substituent": "formyl", "molecule": "CC#CCC(=O)N(C)CC=O", "product": "[CH2]C#CC + CN([C]=O)CC=O", "bond_dissociation_enthalpy_kj_per_mol": 311}
{"substituent": "hydroxy", "molecule": "CC#CCC(=O)N(C)CO", "product": "[CH2]C#CC + CN([C]=O)CO", "bond_dissociation_enthalpy_kj_per_mol": 312}
{"substituent": "hydroxymethyl", "molecule": "CC#CCC(=O)N(C)CCO", "product": "[CH2]C#CC + CN([C]=O)CCO", "bond_dissociation_enthalpy_kj_per_mol": 312}
{"substituent": "phenoxy", "molecule": "CC#CCC(=O)N(C)COc1ccccc1", "product": "[CH2]C#CC + CN([C]=O)COc1ccccc1", "bond_dissociation_enthalpy_kj_per_mol": 314}

{"substituent": "tert-butyl", "molecule": "CC(C)(C)c1cscc1-c1ccccc1", "product": "CC(C)(C)c1[c]scc1-c1ccccc1 + [H]", "bond_dissociation_enthalpy_kj_per_mol": 487}
{"substituent": "isopropyl", "molecule": "CC(C)c1cscc1-c1ccccc1", "product": "CC(C)c1[c]scc1-c1ccccc1 + [H]", "bond_dissociation_enthalpy_kj_per_mol": 489}
{"substituent": "aminomethyl", "molecule": "NCc1cscc1-c1ccccc1", "product": "NCc1[c]scc1-c1ccccc1 + [H]", "bond_dissociation_enthalpy_kj_per_mol": 491}
{"substituent": "vinyl", "molecule": "C=Cc1cscc1-c1ccccc1", "product": "C=Cc1[c]scc1-c1ccccc1 + [H]", "bond_dissociation_enthalpy_kj_per_mol": 492}
{"substituent": "acetoxy", "molecule": "CC(=O)Oc1cscc1-c1ccccc1", "product": "CC(=O)Oc1[c]scc1-c1ccccc1 + [H]", "bond_dissociation_enthalpy_kj_per_mol": 494}
{"substituent": "methylthio", "molecule": "CSc1cscc1-c1ccccc1", "product": "CSc1[c]scc1-c1ccccc1 + [H]", "bond_dissociation_enthalpy_kj_per_mol": 495}
{"substituent": "ethynyl", "molecule": "C#Cc1cscc1-c1ccccc1", "product": "C#Cc1[c]scc1-c1ccccc1 + [H]", "bond_dissociation_enthalpy_kj_per_mol": 497}
{"substituent": "methylsulfonyl", "molecule": "CS(=O)(=O)c1cscc1-c1ccccc1", "product": "CS(=O)(=O)c1[c]scc1-c1ccccc1 + [H]", "bond_dissociation_enthalpy_kj_per_mol": 502}